**Calculated vibrations (gas phase, harmonic)**

**CC(=O)N[C@H]1CCCCCC[C@H]1C(=O)NC1CCC1, C15H26N2O2**

Vibrational wavenumbers, cm⁻¹: 20, 33, 39, 47, 71, 80, 86, 98, 121, 154, 170, 196, 203, 222, 241, 260, 304, 325, 343, 355, 388, 403, 429, 442, 457, 478, 521, 534, 558, 628, 646, 661, 737, 757, 771, 788, 796, 798, 842, 866, 869, 903, 921, 931, 951, 953, 975, 979, 995, 1010, 1028, 1041, 1055, 1058, 1061, 1109, 1126, 1127, 1140, 1148, 1150, 1163, 1188, 1199, 1224, 1228, 1248, 1254, 1261, 1264, 1268, 1278, 1282, 1302, 1303, 1321, 1337, 1348, 1363, 1370, 1375, 1389, 1396, 1400, 1403, 1408, 1416, 1436, 1480, 1482, 1485, 1490, 1491, 1492, 1494, 1499, 1515, 1518, 1519, 1545, 1565, 1720, 1735, 3011, 3019, 3026, 3034, 3038, 3042, 3048, 3057, 3057, 3059, 3062, 3065, 3072, 3075, 3077, 3087, 3095, 3105, 3109, 3121, 3128, 3142, 3144, 3145, 3608, 3643
Zero-point energy: 10.968 eV
Entropy at 298.15 K (vibrations below 60 cm^-1 counted as 60): 605.5 J/(mol K)
Rotational constants (GHz): 0.634, 0.230, 0.197

**CC(=O)N[C@H]1CCCCCC[C@@H]1C(=O)NC1CCC1, C15H26N2O2**

Vibrational wavenumbers, cm⁻¹: 12, 37, 43, 48, 72, 77, 84, 91, 115, 131, 168, 184, 210, 220, 258, 268, 306, 329, 354, 367, 376, 408, 412, 424, 454, 472, 504, 547, 564, 634, 642, 707, 720, 746, 769, 782, 794, 812, 826, 854, 885, 907, 919, 930, 951, 959, 964, 971, 996, 1005, 1024, 1049, 1058, 1060, 1064, 1106, 1116, 1124, 1140, 1148, 1154, 1161, 1186, 1198, 1218, 1229, 1251, 1253, 1255, 1260, 1262, 1278, 1293, 1300, 1301, 1319, 1324, 1353, 1356, 1372, 1379, 1389, 1396, 1401, 1403, 1406, 1418, 1427, 1475, 1481, 1485, 1492, 1493, 1496, 1497, 1499, 1514, 1518, 1529, 1558, 1566, 1721, 1738, 3016, 3018, 3033, 3038, 3047, 3051, 3052, 3054, 3056, 3056, 3056, 3064, 3074, 3077, 3084, 3090, 3098, 3110, 3111, 3122, 3128, 3130, 3142, 3161, 3597, 3656
Zero-point energy: 10.968 eV
Entropy at 298.15 K (vibrations below 60 cm^-1 counted as 60): 607.9 J/(mol K)
Rotational constants (GHz): 0.622, 0.239, 0.202

**O=CCOCBr, C3H5BrO2**

Vibrational wavenumbers, cm⁻¹: 50, 141, 193, 212, 334, 414, 607, 718, 774, 855, 953, 1016, 1110, 1188, 1269, 1316, 1322, 1395, 1409, 1465, 1512, 1796, 2927, 3010, 3095, 3122, 3214
Zero-point energy: 2.196 eV
Entropy at 298.15 K (vibrations below 60 cm^-1 counted as 60): 353.9 J/(mol K)
Rotational constants (GHz): 6.014, 0.998, 0.987

**CS[C@H]1NC[C@H](C(C)C)O1, C7H15NOS**

Vibrational wavenumbers, cm⁻¹: 46, 67, 89, 108, 146, 166, 191, 225, 246, 302, 336, 347, 401, 440, 506, 622, 675, 742, 765, 831, 872, 918, 934, 969, 973, 979, 984, 1017, 1026, 1076, 1109, 1134, 1168, 1194, 1219, 1256, 1281, 1306, 1328, 1347, 1357, 1365, 1372, 1405, 1421, 1431, 1445, 1476, 1493, 1496, 1499, 1512, 1514, 1521, 2990, 3029, 3030, 3035, 3040, 3047, 3071, 3100, 3106, 3115, 3118, 3128, 3137, 3154, 3559
Zero-point energy: 5.970 eV
Entropy at 298.15 K (vibrations below 60 cm^-1 counted as 60): 450.5 J/(mol K)
Rotational constants (GHz): 2.002, 0.690, 0.571

**ClCNCc1ccccc1, C8H10ClN**

Vibrational wavenumbers, cm⁻¹: 24, 40, 114, 165, 248, 334, 393, 410, 448, 486, 595, 624, 628, 710, 729, 760, 831, 862, 927, 938, 990, 992, 1008, 1020, 1048, 1064, 1106, 1173, 1195, 1199, 1226, 1248, 1275, 1315, 1338, 1361, 1402, 1488, 1492, 1509, 1521, 1537, 1636, 1656, 3018, 3084, 3118, 3176, 3179, 3189, 3194, 3198, 3208, 3560
Zero-point energy: 4.525 eV
Entropy at 298.15 K (vibrations below 60 cm^-1 counted as 60): 401.9 J/(mol K)
Rotational constants (GHz): 2.276, 0.638, 0.568

**Clc1cnoc1/N=C\c1ncno1, C6H3ClN4O2**

Vibrational wavenumbers, cm⁻¹: 17, 36, 92, 130, 186, 212, 244, 295, 380, 476, 524, 610, 629, 649, 662, 685, 751, 820, 894, 922, 929, 931, 936, 952, 972, 1019, 1112, 1177, 1179, 1246, 1268, 1348, 1364, 1399, 1483, 1503, 1585, 1642, 1701, 3173, 3262, 3279
Zero-point energy: 2.645 eV
Entropy at 298.15 K (vibrations below 60 cm^-1 counted as 60): 427.5 J/(mol K)
Rotational constants (GHz): 1.532, 0.441, 0.397